Relaxed molecules: computed positions (Å); atoms in the order of the SMILES, hydrogens last

## CC[C@H](O)CC(=O)CC=O

Double bonds: C6=O7, C9=O10

Angles: C1–C2–C3 113°, C2–C3–O4 108°, C2–C3–C5 112°, O4–C3–C5 111°, C3–C5–C6 113°, C5–C6–O7 122°, C5–C6–C8 117°, O7–C6–C8 120°, C6–C8–C9 112°, C8–C9–O10 124°

{"atoms": ["C", "C", "C", "O", "C", "C", "O", "C", "C", "O", "H", "H", "H", "H", "H", "H", "H", "H", "H", "H", "H", "H"],
 "positions": [[-1.71, -0.96, 2.82], [-1.49, -0.89, 1.32], [-0.39, 0.08, 0.93], [-0.79, 1.37, 1.35], [-0.13, 0.06, -0.57], [0.97, 0.99, -1.0], [1.49, 1.78, -0.24], [1.41, 0.92, -2.44], [2.27, -0.29, -2.72], [2.52, -1.15, -1.9], [-0.8, -1.3, 3.32], [-1.97, 0.02, 3.21], [-2.51, -1.66, 3.07], [-2.41, -0.57, 0.82], [-1.24, -1.88, 0.92], [0.53, -0.21, 1.45], [-0.04, 1.95, 1.19], [-1.04, 0.35, -1.1], [0.13, -0.95, -0.9], [0.55, 0.87, -3.12], [1.98, 1.81, -2.69], [2.68, -0.35, -3.74]]}

## C=C/C=C(/SC)C(=O)CC(=O)O

Double bonds: C1=C2, C3=C4, C7=O8, C10=O11

Angles: C1–C2–C3 120°, C2–C3–C4 127°, C3–C4–S5 119°, C3–C4–C7 123°, S5–C4–C7 118°, C4–S5–C6 100°, C4–C7–O8 123°, C4–C7–C9 117°, O8–C7–C9 120°, C7–C9–C10 112°, C9–C10–O11 125°, C9–C10–O12 112°, O11–C10–O12 123°

{"atoms": ["C", "C", "C", "C", "S", "C", "C", "O", "C", "C", "O", "O", "H", "H", "H", "H", "H", "H", "H", "H", "H", "H"],
 "positions": [[2.81, 0.88, 2.87], [1.74, 0.36, 2.25], [1.59, 0.5, 0.81], [0.57, 0.04, 0.04], [0.66, 0.28, -1.72], [-0.33, 1.79, -1.88], [-0.57, -0.74, 0.59], [-0.99, -0.58, 1.72], [-1.18, -1.81, -0.3], [-2.19, -1.24, -1.25], [-2.75, -0.18, -1.12], [-2.46, -2.09, -2.25], [3.57, 1.42, 2.32], [2.93, 0.78, 3.94], [0.97, -0.15, 2.8], [2.39, 1.01, 0.3], [-0.33, 2.04, -2.94], [-1.34, 1.63, -1.53], [0.15, 2.6, -1.32], [-0.42, -2.34, -0.88], [-1.69, -2.52, 0.35], [-3.14, -1.67, -2.79]]}